# Computed vibrations (isolated molecules, harmonic)

## CCOc1cnnc2c1[C@@H](S)CCN2CO[C@@H]1SNC[C@H]1O, C13H20N4O3S2

Frequencies (harmonic, cm-1): 20, 30, 50, 51, 61, 72, 83, 112, 133, 162, 171, 188, 204, 212, 217, 234, 256, 282, 295, 313, 334, 353, 368, 416, 423, 451, 484, 500, 508, 528, 537, 549, 574, 601, 626, 663, 679, 692, 732, 763, 802, 820, 830, 843, 872, 873, 891, 908, 932, 934, 966, 979, 990, 1007, 1035, 1045, 1071, 1080, 1086, 1102, 1118, 1125, 1127, 1131, 1183, 1193, 1197, 1214, 1230, 1231, 1242, 1248, 1272, 1278, 1308, 1316, 1324, 1338, 1349, 1353, 1360, 1374, 1383, 1392, 1409, 1425, 1427, 1429, 1434, 1464, 1475, 1490, 1494, 1496, 1510, 1510, 1531, 1546, 1586, 1624, 2699, 2987, 3042, 3047, 3051, 3056, 3061, 3068, 3073, 3088, 3100, 3108, 3122, 3130, 3133, 3134, 3145, 3222, 3492, 3752
Zero-point energy: 895.0 kJ/mol
Entropy at 298.15 K (vibrations below 60 cm^-1 counted as 60): 635.9 J/(mol K)
Rotational constants (GHz): 0.429, 0.142, 0.125

## CCOc1cnnc2c1[C@@H](S)CCN2CO[C@H]1SNC[C@@H]1O, C13H20N4O3S2

Frequencies (harmonic, cm-1): 21, 30, 45, 52, 56, 71, 91, 107, 122, 131, 150, 179, 197, 210, 222, 238, 257, 283, 301, 324, 336, 367, 374, 381, 397, 443, 495, 511, 531, 541, 550, 569, 578, 628, 646, 657, 664, 705, 710, 741, 795, 833, 834, 840, 868, 872, 880, 899, 923, 930, 948, 960, 992, 1051, 1052, 1063, 1071, 1074, 1077, 1091, 1114, 1124, 1134, 1146, 1188, 1190, 1205, 1210, 1216, 1227, 1245, 1258, 1280, 1298, 1300, 1314, 1315, 1340, 1346, 1348, 1364, 1370, 1379, 1403, 1409, 1413, 1427, 1437, 1456, 1467, 1484, 1487, 1494, 1499, 1510, 1514, 1530, 1556, 1593, 1637, 2689, 2993, 3022, 3032, 3040, 3055, 3062, 3066, 3068, 3081, 3094, 3101, 3103, 3126, 3129, 3137, 3143, 3224, 3494, 3647
Zero-point energy: 894.2 kJ/mol
Entropy at 298.15 K (vibrations below 60 cm^-1 counted as 60): 639.2 J/(mol K)
Rotational constants (GHz): 0.460, 0.133, 0.114

## CP(C)/C=C\C=C/C=O, C7H11OP

Frequencies (harmonic, cm-1): 20, 60, 106, 126, 174, 180, 206, 220, 228, 281, 317, 401, 446, 517, 684, 706, 723, 730, 738, 828, 840, 892, 926, 970, 994, 997, 1007, 1039, 1135, 1218, 1267, 1316, 1330, 1359, 1419, 1448, 1467, 1467, 1477, 1482, 1594, 1667, 1732, 2967, 3026, 3028, 3105, 3114, 3114, 3131, 3131, 3164, 3177, 3192
Zero-point energy: 424.0 kJ/mol
Entropy at 298.15 K (vibrations below 60 cm^-1 counted as 60): 439.6 J/(mol K)
Rotational constants (GHz): 4.343, 0.455, 0.449